# Conformers of O=C(Nc1cccnn1)c1cccc2cc(CO)ccc12, computed (isolated molecules, atoms numbered as in the SMILES, hydrogens last, ±0.4 kJ/mol)

conformer: shape | energy above the lowest (kJ/mol)
- 1: O1-C2-N3-C4 -1°; C2-N3-C4-C5 -5°; O1-C2-C10-C11 134°; C15-C16-C17-O18 124°; C16-C17-O18-H32 -56° | 0.00
- 2: O1-C2-N3-C4 -3°; C2-N3-C4-C5 -1°; O1-C2-C10-C11 136°; C15-C16-C17-O18 0°; C16-C17-O18-H32 -178° | 2.08
- 3: O1-C2-N3-C4 -3°; C2-N3-C4-C5 0°; O1-C2-C10-C11 -45°; C15-C16-C17-O18 -127°; C16-C17-O18-H32 57° | 3.39
- 4: O1-C2-N3-C4 -5°; C2-N3-C4-C5 2°; O1-C2-C10-C11 137°; C15-C16-C17-O18 79°; C16-C17-O18-H32 53° | 3.94